# Calculated conformers (gas phase, atoms numbered as in the SMILES, hydrogens last, ±0.4 kJ/mol)

## CNc1cc(/C(Br)=N\O)ns1

| conformer | shape | relative energy (kJ/mol) |
| --- | --- | --- |
| 1 | C1-N2-C3-C4 -167°; C4-C5-C6-Br7 -2°; C6-N8-O9-H17 1°; hydrogen bond O9-H···N10 1.74 Å | 0.0 |
| 2 | C1-N2-C3-C4 -12°; C4-C5-C6-Br7 -2°; C6-N8-O9-H17 1°; hydrogen bond O9-H···N10 1.74 Å | 0.1 |
| 3 | C1-N2-C3-C4 -166°; C4-C5-C6-Br7 -164°; C6-N8-O9-H17 179° | 10.0 |
| 4 | C1-N2-C3-C4 -14°; C4-C5-C6-Br7 -162°; C6-N8-O9-H17 178° | 10.0 |
| 5 | C1-N2-C3-C4 -13°; C4-C5-C6-Br7 -51°; C6-N8-O9-H17 -178° | 18.1 |

17
CNc1cc(/C(Br)=N\O)ns1 conformer 1, 0.0 kJ/mol
C -2.4020 0.3006 2.1799
N -1.6028 -0.6559 1.4415
C -0.6101 -0.2122 0.6199
C 0.0943 -0.9078 -0.3395
C 1.0721 -0.0761 -0.9260
C 2.0088 -0.4690 -1.9856
Br 1.9138 -2.2644 -2.5787
N 2.8996 0.2283 -2.5877
O 3.0464 1.5380 -2.2274
N 1.1368 1.1734 -0.4712
S -0.0041 1.3984 0.6936
H -3.1284 -0.2363 2.7816
H -1.7601 0.8672 2.8546
H -2.9264 1.0015 1.5248
H -2.0740 -1.4855 1.1262
H -0.0712 -1.9401 -0.5967
H 2.4073 1.7399 -1.5094

17
CNc1cc(/C(Br)=N\O)ns1 conformer 2, 0.1 kJ/mol
C 0.8880 0.8042 2.7525
N -0.3377 0.1527 2.3337
C -0.4974 -0.1556 1.0151
C 0.2583 0.2656 -0.0561
C -0.2792 -0.2428 -1.2635
C 0.2644 -0.0104 -2.6069
Br 1.7804 1.1173 -2.7251
N -0.1321 -0.4648 -3.7380
O -1.2229 -1.2870 -3.7561
N -1.3609 -1.0052 -1.1537
S -1.7925 -1.1314 0.4328
H 0.8555 0.9476 3.8280
H 1.7768 0.2236 2.4937
H 0.9611 1.7825 2.2805
H -0.7448 -0.4881 2.9912
H 1.1346 0.8858 0.0083
H -1.5515 -1.3938 -2.8366

17
CNc1cc(/C(Br)=N\O)ns1 conformer 3, 10.0 kJ/mol
C -1.3508 -1.9339 -2.2870
N -0.6282 -1.7638 -1.0422
C -0.5343 -0.5072 -0.5023
C 0.3007 -0.0619 0.4978
C 0.0307 1.2991 0.7892
C 0.7094 2.1141 1.8128
Br -0.1291 3.7273 2.3068
N 1.8044 1.9079 2.4380
O 2.4416 0.7207 2.0577
N -0.9314 1.8822 0.0870
S -1.5429 0.8013 -0.9843
H -0.9360 -1.3345 -3.1025
H -1.3284 -2.9824 -2.5683
H -2.3924 -1.6482 -2.1422
H 0.2131 -2.3076 -0.9532
H 1.0417 -0.6639 0.9905
H 3.2318 0.7509 2.6022

17
CNc1cc(/C(Br)=N\O)ns1 conformer 4, 10.0 kJ/mol
C 0.8283 -0.0141 -2.6309
N -0.3984 -0.6783 -2.2335
C -0.7837 -0.5807 -0.9215
C -0.0427 -0.1562 0.1567
C -0.8100 -0.2675 1.3495
C -0.3483 0.0778 2.7061
Br -1.3319 -0.6394 4.1439
N 0.6334 0.8040 3.0810
O 1.3515 1.3526 2.0116
N -2.0423 -0.7316 1.2268
S -2.3364 -1.0629 -0.3556
H 1.6767 -0.4942 -2.1463
H 0.9477 -0.1165 -3.7054
H 0.8318 1.0468 -2.3675
H -1.1478 -0.6266 -2.9015
H 0.9648 0.2103 0.1096
H 2.0074 1.8767 2.4771

## CNc1cc(C(C)(C)C)c(Br)cc1Br

| conformer | shape | relative energy (kJ/mol) |
| --- | --- | --- |
| 1 | C1-N2-C3-C4 -15°; C4-C5-C6-C7 0° | 0.0 |
| 2 | C1-N2-C3-C4 16°; C4-C5-C6-C7 -177° | 16.2 |
| 3 | C1-N2-C3-C4 -112°; C4-C5-C6-C7 -119° | 21.3 |

## CNc1cc(C(C)(C)C)cnc1P(C)C

| conformer | shape | relative energy (kJ/mol) |
| --- | --- | --- |
| 1 | C1-N2-C3-C4 -16°; C4-C5-C6-C7 179°; N11-C12-P13-C14 -94° | 0.0 |
| 2 | C1-N2-C3-C4 -17°; C4-C5-C6-C7 -1°; N11-C12-P13-C14 6° | 0.8 |
| 3 | C1-N2-C3-C4 -105°; C4-C5-C6-C7 -120°; N11-C12-P13-C14 -109° | 20.5 |
| 4 | C1-N2-C3-C4 122°; C4-C5-C6-C7 2°; N11-C12-P13-C14 119° | 21.1 |

## CNc1cc(C(C)(C)CC(C)=O)c(S(C)(=O)=O)c(/C(=N/O)SC)n1

| conformer | shape | relative energy (kJ/mol) |
| --- | --- | --- |
| 1 | C1-N2-C3-C4 -7°; C4-C5-C6-C7 -24°; C5-C6-C9-C10 -45°; C6-C9-C10-C11 105°; C5-C13-S14-C15 -100° | 0.0 |
| 2 | C1-N2-C3-C4 -171°; C4-C5-C6-C7 140°; C5-C6-C9-C10 -168°; C6-C9-C10-C11 108°; C5-C13-S14-C15 99° | 2.3 |
| 3 | C1-N2-C3-C4 6°; C4-C5-C6-C7 -17°; C5-C6-C9-C10 72°; C6-C9-C10-C11 -61°; C5-C13-S14-C15 -103° | 2.8 |
| 4 | C1-N2-C3-C4 -175°; C4-C5-C6-C7 -7°; C5-C6-C9-C10 -159°; C6-C9-C10-C11 139°; C5-C13-S14-C15 -103° | 14.1 |
| 5 | C1-N2-C3-C4 -170°; C4-C5-C6-C7 -4°; C5-C6-C9-C10 -53°; C6-C9-C10-C11 163°; C5-C13-S14-C15 -83° | 14.6 |